Reaction enthalpies from bond strengths, computed (isolated molecules, 298.15 K, bond dissociation enthalpies in kcal/mol, machine-learned potential, ±0.5 kcal/mol):

OCc1nnc(O)s1 + hydrogen chloride (Cl) -> Oc1nnc(C(O)Cl)s1 + hydrogen ([H][H]); broken C-H in OCc1nnc(O)s1 80.4, Cl-H in hydrogen chloride (Cl) 103.0; formed C-Cl in Oc1nnc(C(O)Cl)s1 66.8, H-H in hydrogen ([H][H]) 104.1; ΔH 183.4 - 170.9 = 12.5 kcal/mol

CCSCC(C)C + hydrogen ([H][H]) -> isobutane (CC(C)C) + CCS; broken C-S in CCSCC(C)C 73.6, H-H in hydrogen ([H][H]) 104.1; formed C-H in isobutane (CC(C)C) 101.8, S-H in CCS 87.0; ΔH 177.7 - 188.8 = -11.1 kcal/mol

CC=CC(F)(F)F + chloromethane (CCl) -> methane (C) + CC(Cl)=CC(F)(F)F; broken H-C in CC=CC(F)(F)F 109.5, C-Cl in chloromethane (CCl) 83.6; formed H-C in methane (C) 104.7, C-Cl in CC(Cl)=CC(F)(F)F 92.0; ΔH 193.1 - 196.7 = -3.6 kcal/mol